Effects of one substituent (computed, isolated molecules, 298.15 K, ±2 kJ/mol):

**Bond dissociation enthalpy**

{"substituent": "dimethylamino", "molecule": "CC(C)c1ccc2nc(N(C)C)[nH]c2c1", "product": "CC(C)c1[c]c2[nH]c(N(C)C)nc2cc1 + [H]", "bond_dissociation_enthalpy_kj_per_mol": 471}
{"substituent": "amino", "molecule": "CC(C)c1ccc2nc(N)[nH]c2c1", "product": "CC(C)c1[c]c2[nH]c(N)nc2cc1 + [H]", "bond_dissociation_enthalpy_kj_per_mol": 472}
{"substituent": "isopropyl", "molecule": "CC(C)c1ccc2nc(C(C)C)[nH]c2c1", "product": "CC(C)c1[c]c2[nH]c(C(C)C)nc2cc1 + [H]", "bond_dissociation_enthalpy_kj_per_mol": 472}
{"substituent": "cyclopropyl", "molecule": "CC(C)c1ccc2nc(C3CC3)[nH]c2c1", "product": "CC(C)c1[c]c2[nH]c(C3CC3)nc2cc1 + [H]", "bond_dissociation_enthalpy_kj_per_mol": 472}
{"substituent": "tert-butyl", "molecule": "CC(C)c1ccc2nc(C(C)(C)C)[nH]c2c1", "product": "CC(C)c1[c]c2[nH]c(C(C)(C)C)nc2cc1 + [H]", "bond_dissociation_enthalpy_kj_per_mol": 472}
{"substituent": "ethyl", "molecule": "CCc1nc2ccc(C(C)C)cc2[nH]1", "product": "CCc1nc2ccc(C(C)C)[c]c2[nH]1 + [H]", "bond_dissociation_enthalpy_kj_per_mol": 472}
{"substituent": "methyl", "molecule": "Cc1nc2ccc(C(C)C)cc2[nH]1", "product": "Cc1nc2ccc(C(C)C)[c]c2[nH]1 + [H]", "bond_dissociation_enthalpy_kj_per_mol": 472}
{"substituent": "aminomethyl", "molecule": "CC(C)c1ccc2nc(CN)[nH]c2c1", "product": "CC(C)c1[c]c2[nH]c(CN)nc2cc1 + [H]", "bond_dissociation_enthalpy_kj_per_mol": 472}
{"substituent": "methoxy", "molecule": "COc1nc2ccc(C(C)C)cc2[nH]1", "product": "COc1nc2ccc(C(C)C)[c]c2[nH]1 + [H]", "bond_dissociation_enthalpy_kj_per_mol": 473}
{"substituent": "H", "molecule": "CC(C)c1ccc2nc[nH]c2c1", "product": "CC(C)c1[c]c2[nH]cnc2cc1 + [H]", "bond_dissociation_enthalpy_kj_per_mol": 473}
{"substituent": "phenyl", "molecule": "CC(C)c1ccc2nc(-c3ccccc3)[nH]c2c1", "product": "CC(C)c1[c]c2[nH]c(-c3ccccc3)nc2cc1 + [H]", "bond_dissociation_enthalpy_kj_per_mol": 473}
{"substituent": "hydroxymethyl", "molecule": "CC(C)c1ccc2nc(CO)[nH]c2c1", "product": "CC(C)c1[c]c2[nH]c(CO)nc2cc1 + [H]", "bond_dissociation_enthalpy_kj_per_mol": 473}
{"substituent": "vinyl", "molecule": "C=Cc1nc2ccc(C(C)C)cc2[nH]1", "product": "C=Cc1nc2ccc(C(C)C)[c]c2[nH]1 + [H]", "bond_dissociation_enthalpy_kj_per_mol": 473}
{"substituent": "methylthio", "molecule": "CSc1nc2ccc(C(C)C)cc2[nH]1", "product": "CSc1nc2ccc(C(C)C)[c]c2[nH]1 + [H]", "bond_dissociation_enthalpy_kj_per_mol": 473}
{"substituent": "hydroxy", "molecule": "CC(C)c1ccc2nc(O)[nH]c2c1", "product": "CC(C)c1[c]c2[nH]c(O)nc2cc1 + [H]", "bond_dissociation_enthalpy_kj_per_mol": 473}
{"substituent": "mercapto", "molecule": "CC(C)c1ccc2nc(S)[nH]c2c1", "product": "CC(C)c1[c]c2[nH]c(S)nc2cc1 + [H]", "bond_dissociation_enthalpy_kj_per_mol": 473}
{"substituent": "acetamido", "molecule": "CC(=O)Nc1nc2ccc(C(C)C)cc2[nH]1", "product": "CC(=O)Nc1nc2ccc(C(C)C)[c]c2[nH]1 + [H]", "bond_dissociation_enthalpy_kj_per_mol": 474}
{"substituent": "ethynyl", "molecule": "C#Cc1nc2ccc(C(C)C)cc2[nH]1", "product": "C#Cc1nc2ccc(C(C)C)[c]c2[nH]1 + [H]", "bond_dissociation_enthalpy_kj_per_mol": 474}
{"substituent": "acetoxy", "molecule": "CC(=O)Oc1nc2ccc(C(C)C)cc2[nH]1", "product": "CC(=O)Oc1nc2ccc(C(C)C)[c]c2[nH]1 + [H]", "bond_dissociation_enthalpy_kj_per_mol": 474}
{"substituent": "fluoro", "molecule": "CC(C)c1ccc2nc(F)[nH]c2c1", "product": "CC(C)c1[c]c2[nH]c(F)nc2cc1 + [H]", "bond_dissociation_enthalpy_kj_per_mol": 474}
{"substituent": "chloro", "molecule": "CC(C)c1ccc2nc(Cl)[nH]c2c1", "product": "CC(C)c1[c]c2[nH]c(Cl)nc2cc1 + [H]", "bond_dissociation_enthalpy_kj_per_mol": 474}
{"substituent": "bromo", "molecule": "CC(C)c1ccc2nc(Br)[nH]c2c1", "product": "CC(C)c1[c]c2[nH]c(Br)nc2cc1 + [H]", "bond_dissociation_enthalpy_kj_per_mol": 474}
{"substituent": "methoxycarbonyl", "molecule": "COC(=O)c1nc2ccc(C(C)C)cc2[nH]1", "product": "COC(=O)c1nc2ccc(C(C)C)[c]c2[nH]1 + [H]", "bond_dissociation_enthalpy_kj_per_mol": 475}
{"substituent": "acetyl", "molecule": "CC(=O)c1nc2ccc(C(C)C)cc2[nH]1", "product": "CC(=O)c1nc2ccc(C(C)C)[c]c2[nH]1 + [H]", "bond_dissociation_enthalpy_kj_per_mol": 475}
{"substituent": "carbamoyl", "molecule": "CC(C)c1ccc2nc(C(N)=O)[nH]c2c1", "product": "CC(C)c1[c]c2[nH]c(C(N)=O)nc2cc1 + [H]", "bond_dissociation_enthalpy_kj_per_mol": 475}
{"substituent": "trifluoromethyl", "molecule": "CC(C)c1ccc2nc(C(F)(F)F)[nH]c2c1", "product": "CC(C)c1[c]c2[nH]c(C(F)(F)F)nc2cc1 + [H]", "bond_dissociation_enthalpy_kj_per_mol": 475}
{"substituent": "methylsulfonyl", "molecule": "CC(C)c1ccc2nc(S(C)(=O)=O)[nH]c2c1", "product": "CC(C)c1[c]c2[nH]c(S(C)(=O)=O)nc2cc1 + [H]", "bond_dissociation_enthalpy_kj_per_mol": 475}
{"substituent": "formyl", "molecule": "CC(C)c1ccc2nc(C=O)[nH]c2c1", "product": "CC(C)c1[c]c2[nH]c(C=O)nc2cc1 + [H]", "bond_dissociation_enthalpy_kj_per_mol": 475}
{"substituent": "cyano", "molecule": "CC(C)c1ccc2nc(C#N)[nH]c2c1", "product": "CC(C)c1[c]c2[nH]c(C#N)nc2cc1 + [H]", "bond_dissociation_enthalpy_kj_per_mol": 476}
{"substituent": "carboxy", "molecule": "CC(C)c1ccc2nc(C(=O)O)[nH]c2c1", "product": "CC(C)c1[c]c2[nH]c(C(=O)O)nc2cc1 + [H]", "bond_dissociation_enthalpy_kj_per_mol": 476}
{"substituent": "nitro", "molecule": "CC(C)c1ccc2nc([N+](=O)[O-])[nH]c2c1", "product": "CC(C)c1[c]c2[nH]c([N+](=O)[O-])nc2cc1 + [H]", "bond_dissociation_enthalpy_kj_per_mol": 477}

**Deprotonation enthalpy**

{"substituent": "nitro", "molecule": "N#CC[N+](=O)[O-]", "product": "N#C[CH-][N+](=O)[O-]", "deprotonation_enthalpy_kj_per_mol": 1362}
{"substituent": "formyl", "molecule": "N#CCC=O", "product": "N#C[CH-]C=O", "deprotonation_enthalpy_kj_per_mol": 1393}
{"substituent": "carboxy", "molecule": "N#CCC(=O)O", "product": "N#C[CH-]C(=O)O", "deprotonation_enthalpy_kj_per_mol": 1409}
{"substituent": "acetyl", "molecule": "CC(=O)CC#N", "product": "CC(=O)[CH-]C#N", "deprotonation_enthalpy_kj_per_mol": 1411}
{"substituent": "methoxycarbonyl", "molecule": "COC(=O)CC#N", "product": "COC(=O)[CH-]C#N", "deprotonation_enthalpy_kj_per_mol": 1423}
{"substituent": "carbamoyl", "molecule": "N#CCC(N)=O", "product": "N#C[CH-]C(N)=O", "deprotonation_enthalpy_kj_per_mol": 1437}
{"substituent": "methylsulfinyl", "molecule": "CS(=O)CC#N", "product": "CS(=O)[CH-]C#N", "deprotonation_enthalpy_kj_per_mol": 1443}
{"substituent": "trifluoromethyl", "molecule": "N#CCC(F)(F)F", "product": "N#C[CH-]C(F)(F)F", "deprotonation_enthalpy_kj_per_mol": 1458}
{"substituent": "4-fluorophenyl", "molecule": "N#CCc1ccc(F)cc1", "product": "N#C[CH-]c1ccc(F)cc1", "deprotonation_enthalpy_kj_per_mol": 1459}
{"substituent": "2-thienyl", "molecule": "N#CCc1cccs1", "product": "N#C[CH-]c1cccs1", "deprotonation_enthalpy_kj_per_mol": 1461}
{"substituent": "ethynyl", "molecule": "C#CCC#N", "product": "C#C[CH-]C#N", "deprotonation_enthalpy_kj_per_mol": 1464}
{"substituent": "2-furyl", "molecule": "N#CCc1ccco1", "product": "N#C[CH-]c1ccco1", "deprotonation_enthalpy_kj_per_mol": 1466}
{"substituent": "4-methylphenyl", "molecule": "Cc1ccc(CC#N)cc1", "product": "Cc1ccc([CH-]C#N)cc1", "deprotonation_enthalpy_kj_per_mol": 1472}
{"substituent": "difluoromethyl", "molecule": "N#CCC(F)F", "product": "N#C[CH-]C(F)F", "deprotonation_enthalpy_kj_per_mol": 1473}
{"substituent": "carboxymethyl", "molecule": "N#CCCC(=O)O", "product": "N#C[CH-]CC(=O)O", "deprotonation_enthalpy_kj_per_mol": 1477}
{"substituent": "silyl", "molecule": "N#CC[SiH3]", "product": "N#C[CH-][SiH3]", "deprotonation_enthalpy_kj_per_mol": 1485}
{"substituent": "propynyl", "molecule": "CC#CCC#N", "product": "CC#C[CH-]C#N", "deprotonation_enthalpy_kj_per_mol": 1486}
{"substituent": "trifluoromethoxy", "molecule": "N#CCOC(F)(F)F", "product": "N#C[CH-]OC(F)(F)F", "deprotonation_enthalpy_kj_per_mol": 1490}
{"substituent": "vinyl", "molecule": "C=CCC#N", "product": "C=C[CH-]C#N", "deprotonation_enthalpy_kj_per_mol": 1491}
{"substituent": "mercapto", "molecule": "N#CCS", "product": "N#C[CH-]S", "deprotonation_enthalpy_kj_per_mol": 1494}
{"substituent": "isopropenyl", "molecule": "C=C(C)CC#N", "product": "C=C(C)[CH-]C#N", "deprotonation_enthalpy_kj_per_mol": 1495}
{"substituent": "methylthio", "molecule": "CSCC#N", "product": "CS[CH-]C#N", "deprotonation_enthalpy_kj_per_mol": 1497}
{"substituent": "bromo", "molecule": "N#CCBr", "product": "N#C[CH-]Br", "deprotonation_enthalpy_kj_per_mol": 1499}
{"substituent": "acetamido", "molecule": "CC(=O)NCC#N", "product": "CC(=O)N[CH-]C#N", "deprotonation_enthalpy_kj_per_mol": 1502}
{"substituent": "cyanomethyl", "molecule": "N#CCCC#N", "product": "N#C[CH-]CC#N", "deprotonation_enthalpy_kj_per_mol": 1507}
{"substituent": "trimethylsilyl", "molecule": "C[Si](C)(C)CC#N", "product": "C[Si](C)(C)[CH-]C#N", "deprotonation_enthalpy_kj_per_mol": 1507}
{"substituent": "chloro", "molecule": "N#CCCl", "product": "N#C[CH-]Cl", "deprotonation_enthalpy_kj_per_mol": 1508}
{"substituent": "hydroxymethyl", "molecule": "N#CCCO", "product": "N#C[CH-]CO", "deprotonation_enthalpy_kj_per_mol": 1522}
{"substituent": "acetoxy", "molecule": "CC(=O)OCC#N", "product": "CC(=O)O[CH-]C#N", "deprotonation_enthalpy_kj_per_mol": 1523}
{"substituent": "methoxymethyl", "molecule": "COCCC#N", "product": "COC[CH-]C#N", "deprotonation_enthalpy_kj_per_mol": 1528}
{"substituent": "aminomethyl", "molecule": "N#CCCN", "product": "N#C[CH-]CN", "deprotonation_enthalpy_kj_per_mol": 1549}
{"substituent": "fluoro", "molecule": "N#CCF", "product": "N#C[CH-]F", "deprotonation_enthalpy_kj_per_mol": 1549}
{"substituent": "propargyl", "molecule": "C#CCCC#N", "product": "C#CC[CH-]C#N", "deprotonation_enthalpy_kj_per_mol": 1550}
{"substituent": "allyl", "molecule": "C=CCCC#N", "product": "C=CC[CH-]C#N", "deprotonation_enthalpy_kj_per_mol": 1556}
{"substituent": "cyclobutyl", "molecule": "N#CCC1CCC1", "product": "N#C[CH-]C1CCC1", "deprotonation_enthalpy_kj_per_mol": 1557}
{"substituent": "cyclopropyl", "molecule": "N#CCC1CC1", "product": "N#C[CH-]C1CC1", "deprotonation_enthalpy_kj_per_mol": 1557}
{"substituent": "methoxy", "molecule": "COCC#N", "product": "CO[CH-]C#N", "deprotonation_enthalpy_kj_per_mol": 1566}
{"substituent": "dimethylamino", "molecule": "CN(C)CC#N", "product": "CN(C)[CH-]C#N", "deprotonation_enthalpy_kj_per_mol": 1567}
{"substituent": "ethyl", "molecule": "CCCC#N", "product": "CC[CH-]C#N", "deprotonation_enthalpy_kj_per_mol": 1572}
{"substituent": "methyl", "molecule": "CCC#N", "product": "C[CH-]C#N", "deprotonation_enthalpy_kj_per_mol": 1580}

**Proton affinity**

{"substituent": "bromo", "molecule": "BrN1C=CNC=C1", "product": "BrN1C=C[NH2+]C=C1", "proton_affinity_kj_per_mol": 834}
{"substituent": "nitro", "molecule": "O=[N+]([O-])N1C=CNC=C1", "product": "O=[N+]([O-])N1C=C[NH2+]C=C1", "proton_affinity_kj_per_mol": 834}
{"substituent": "cyano", "molecule": "N#CN1C=CNC=C1", "product": "N#CN1C=C[NH2+]C=C1", "proton_affinity_kj_per_mol": 843}
{"substituent": "formyl", "molecule": "O=CN1C=CNC=C1", "product": "O=CN1C=C[NH2+]C=C1", "proton_affinity_kj_per_mol": 864}
{"substituent": "phenoxy", "molecule": "C1=CN(Oc2ccccc2)C=CN1", "product": "C1=CN(Oc2ccccc2)C=C[NH2+]1", "proton_affinity_kj_per_mol": 872}
{"substituent": "acetyl", "molecule": "CC(=O)N1C=CNC=C1", "product": "CC(=O)N1C=C[NH2+]C=C1", "proton_affinity_kj_per_mol": 879}
{"substituent": "hydroxy", "molecule": "ON1C=CNC=C1", "product": "ON1C=C[NH2+]C=C1", "proton_affinity_kj_per_mol": 880}
{"substituent": "4-nitrophenyl", "molecule": "O=[N+]([O-])c1ccc(N2C=CNC=C2)cc1", "product": "O=[N+]([O-])c1ccc(N2C=C[NH2+]C=C2)cc1", "proton_affinity_kj_per_mol": 881}
{"substituent": "difluoromethyl", "molecule": "FC(F)N1C=CNC=C1", "product": "FC(F)N1C=C[NH2+]C=C1", "proton_affinity_kj_per_mol": 884}
{"substituent": "methoxy", "molecule": "CON1C=CNC=C1", "product": "CON1C=C[NH2+]C=C1", "proton_affinity_kj_per_mol": 885}
{"substituent": "4-cyanophenyl", "molecule": "N#Cc1ccc(N2C=CNC=C2)cc1", "product": "N#Cc1ccc(N2C=C[NH2+]C=C2)cc1", "proton_affinity_kj_per_mol": 885}
{"substituent": "cyanomethyl", "molecule": "N#CCN1C=CNC=C1", "product": "N#CCN1C=C[NH2+]C=C1", "proton_affinity_kj_per_mol": 888}
{"substituent": "ethynyl", "molecule": "C#CN1C=CNC=C1", "product": "C#CN1C=C[NH2+]C=C1", "proton_affinity_kj_per_mol": 889}
{"substituent": "4-pyridyl", "molecule": "C1=CN(c2ccncc2)C=CN1", "product": "C1=CN(c2ccncc2)C=C[NH2+]1", "proton_affinity_kj_per_mol": 890}
{"substituent": "mercapto", "molecule": "SN1C=CNC=C1", "product": "SN1C=C[NH2+]C=C1", "proton_affinity_kj_per_mol": 894}
{"substituent": "chloromethyl", "molecule": "ClCN1C=CNC=C1", "product": "ClCN1C=C[NH2+]C=C1", "proton_affinity_kj_per_mol": 894}
{"substituent": "4-(trifluoromethyl)phenyl", "molecule": "FC(F)(F)c1ccc(N2C=CNC=C2)cc1", "product": "FC(F)(F)c1ccc(N2C=C[NH2+]C=C2)cc1", "proton_affinity_kj_per_mol": 896}
{"substituent": "methylthio", "molecule": "CSN1C=CNC=C1", "product": "CSN1C=C[NH2+]C=C1", "proton_affinity_kj_per_mol": 903}
{"substituent": "propynyl", "molecule": "CC#CN1C=CNC=C1", "product": "CC#CN1C=C[NH2+]C=C1", "proton_affinity_kj_per_mol": 906}
{"substituent": "acetamido", "molecule": "CC(=O)NN1C=CNC=C1", "product": "CC(=O)NN1C=C[NH2+]C=C1", "proton_affinity_kj_per_mol": 907}
{"substituent": "amino", "molecule": "NN1C=CNC=C1", "product": "NN1C=C[NH2+]C=C1", "proton_affinity_kj_per_mol": 910}
{"substituent": "4-chlorophenyl", "molecule": "Clc1ccc(N2C=CNC=C2)cc1", "product": "Clc1ccc(N2C=C[NH2+]C=C2)cc1", "proton_affinity_kj_per_mol": 910}
{"substituent": "oxiranyl", "molecule": "C1=CN(C2CO2)C=CN1", "product": "C1=CN(C2CO2)C=C[NH2+]1", "proton_affinity_kj_per_mol": 912}
{"substituent": "4-fluorophenyl", "molecule": "Fc1ccc(N2C=CNC=C2)cc1", "product": "Fc1ccc(N2C=C[NH2+]C=C2)cc1", "proton_affinity_kj_per_mol": 915}
{"substituent": "hydroxymethyl", "molecule": "OCN1C=CNC=C1", "product": "OCN1C=C[NH2+]C=C1", "proton_affinity_kj_per_mol": 918}
{"substituent": "isopropenyl", "molecule": "C=C(C)N1C=CNC=C1", "product": "C=C(C)N1C=C[NH2+]C=C1", "proton_affinity_kj_per_mol": 920}
{"substituent": "dimethylamino", "molecule": "CN(C)N1C=CNC=C1", "product": "CN(C)N1C=C[NH2+]C=C1", "proton_affinity_kj_per_mol": 920}
{"substituent": "propargyl", "molecule": "C#CCN1C=CNC=C1", "product": "C#CCN1C=C[NH2+]C=C1", "proton_affinity_kj_per_mol": 921}
{"substituent": "dihydroxyboryl", "molecule": "OB(O)N1C=CNC=C1", "product": "OB(O)N1C=C[NH2+]C=C1", "proton_affinity_kj_per_mol": 925}
{"substituent": "methyl", "molecule": "CN1C=CNC=C1", "product": "CN1C=C[NH2+]C=C1", "proton_affinity_kj_per_mol": 927}
{"substituent": "methoxymethyl", "molecule": "COCN1C=CNC=C1", "product": "COCN1C=C[NH2+]C=C1", "proton_affinity_kj_per_mol": 927}
{"substituent": "4-methylphenyl", "molecule": "Cc1ccc(N2C=CNC=C2)cc1", "product": "Cc1ccc(N2C=C[NH2+]C=C2)cc1", "proton_affinity_kj_per_mol": 929}
{"substituent": "aminomethyl", "molecule": "NCN1C=CNC=C1", "product": "NCN1C=C[NH2+]C=C1", "proton_affinity_kj_per_mol": 930}
{"substituent": "ethyl", "molecule": "CCN1C=CNC=C1", "product": "CCN1C=C[NH2+]C=C1", "proton_affinity_kj_per_mol": 934}
{"substituent": "benzyl", "molecule": "C1=CN(Cc2ccccc2)C=CN1", "product": "C1=CN(Cc2ccccc2)C=C[NH2+]1", "proton_affinity_kj_per_mol": 934}
{"substituent": "2-oxopropyl", "molecule": "CC(=O)CN1C=CNC=C1", "product": "CC(=O)CN1C=C[NH2+]C=C1", "proton_affinity_kj_per_mol": 935}
{"substituent": "4-methoxyphenyl", "molecule": "COc1ccc(N2C=CNC=C2)cc1", "product": "COc1ccc(N2C=C[NH2+]C=C2)cc1", "proton_affinity_kj_per_mol": 936}
{"substituent": "isopropyl", "molecule": "CC(C)N1C=CNC=C1", "product": "CC(C)N1C=C[NH2+]C=C1", "proton_affinity_kj_per_mol": 937}
{"substituent": "tert-butyl", "molecule": "CC(C)(C)N1C=CNC=C1", "product": "CC(C)(C)N1C=C[NH2+]C=C1", "proton_affinity_kj_per_mol": 943}
{"substituent": "trimethylsilyl", "molecule": "C[Si](C)(C)N1C=CNC=C1", "product": "C[Si](C)(C)N1C=C[NH2+]C=C1", "proton_affinity_kj_per_mol": 945}